## Isomers of C6H11NO3S2, computed (gas phase, 298.15 K, ±2 kJ/mol)

isomer: relative enthalpy (kJ/mol)
CC(=O)NCOC(=S)C[S@@](C)=O: 37
CC(=O)NCSC(=O)C[S@@](C)=O: 0
CC(=O)NCC(=S)OC[S@@](C)=O: 69
CC(=O)NCC(=O)SC[S@@](C)=O: 4